Geometry (computed, isolated molecules, Å, at the energy minimum)

21
C8H11ClO
H 0.3752 3.6908 0.8539
C 0.2537 2.6862 0.4816
C -0.4942 -2.1224 -1.7514
C -0.8603 -0.2629 0.4747
H -0.9277 -1.1496 2.3643
H 1.2406 -2.3118 1.9267
H 0.9039 0.3931 -0.5594
C -0.4718 2.5179 -0.6243
H 0.7144 1.8838 1.0347
H 0.0242 -0.4192 -2.8649
C -0.2124 -0.8297 -1.8907
Cl 1.9507 -0.2833 2.8555
C 1.1236 -1.2806 1.6071
H -0.7416 -2.5489 -0.7893
O -0.7431 1.3637 -1.2884
H -0.4842 -2.7826 -2.6057
C -0.3108 -0.8958 1.5115
H 1.6664 -1.1344 0.6795
H -0.9384 3.3499 -1.1315
C -0.1484 0.1733 -0.7722
H -1.9197 -0.0373 0.4884
SMILES: C=CO[C@H](C=C)/C=C\CCl